Geometry, calculated (isolated molecules, Å, at the energy minimum)

**N#C[C@H]1CC[C@H]([C@@H](N)/C=N/c2nnc[nH]2)c2cnncc21, C13H14N8**

35
N#C[C@H]1CC[C@H]([C@@H](N)/C=N/c2nnc[nH]2)c2cnncc21 C13H14N8
H 0.651 -1.218 3.180
C 3.201 4.459 -2.579
N 2.136 1.533 -1.018
H 2.213 -0.697 -0.971
H -3.165 0.024 0.587
H 1.767 -1.855 0.109
N -1.174 -3.849 2.679
C -1.839 -3.455 1.600
C -0.714 -1.370 1.509
C 1.134 0.029 0.588
N 3.270 3.113 -2.404
N 2.299 4.977 -1.788
H -0.676 -0.012 -1.187
H -2.568 -4.164 1.228
C 2.351 2.842 -1.440
H 1.103 2.247 0.622
C -2.594 -0.290 -0.289
N -0.282 -3.020 3.226
C -0.376 -0.017 0.934
N 1.751 3.941 -1.060
H -1.293 1.424 -0.381
H -1.882 -2.118 -1.153
H 1.690 -0.060 1.531
C -1.652 -2.225 0.962
C -0.075 -1.836 2.665
C -1.210 0.339 -0.302
H 3.856 2.444 -2.870
H -3.156 0.006 -1.173
H -0.554 0.724 1.720
N 1.470 -1.013 -0.361
C -3.741 -2.483 -0.318
C -2.439 -1.814 -0.262
C 1.464 1.387 0.056
N -4.774 -3.000 -0.367
H 3.810 5.007 -3.274

Rotational constants (GHz): 0.710, 0.141, 0.125

**N#C[C@@H]1CC[C@H](/C=N/O)CC1, C8H12N2O**

23
N#C[C@@H]1CC[C@H](/C=N/O)CC1 C8H12N2O
H -1.230 0.675 1.055
N -3.458 -0.697 -0.702
C -0.132 -1.467 -1.270
C -0.317 0.095 1.217
C -0.649 -1.392 1.195
C 0.200 0.019 -1.243
C -2.449 -1.216 -0.475
H 0.249 -1.971 1.421
C -1.151 -1.838 -0.184
H -1.308 -2.917 -0.184
H -0.510 -1.756 -2.250
H -0.695 0.597 -1.495
H 0.181 2.627 -0.035
H 0.951 0.245 -2.000
N 2.170 2.334 0.376
C 0.989 1.919 0.150
H 3.140 3.920 0.524
H 0.773 -2.050 -1.083
H 1.645 -0.064 0.349
C 0.706 0.455 0.136
H 0.070 0.374 2.198
H -1.391 -1.629 1.957
O 2.216 3.737 0.344

Rotational constants (GHz): 2.381, 0.537, 0.532

**N#C[C@@H]1CC[C@H](/C=N\O)CC1, C8H12N2O**

23
N#C[C@@H]1CC[C@H](/C=N\O)CC1 C8H12N2O
H -1.784 -1.390 -0.171
H -1.429 0.618 -1.588
C -0.827 -0.868 -0.141
C 0.183 1.444 -0.414
C 0.981 -0.055 1.453
H -0.024 2.476 -0.695
C 0.697 1.390 1.029
H 1.319 -0.078 2.489
C -1.070 0.589 -0.561
H -1.861 1.001 0.072
C 0.082 -1.571 -1.108
H 1.804 -0.438 0.845
H -0.040 -1.951 1.560
O -1.579 -1.728 -2.562
H -0.071 1.805 1.688
H 0.969 1.082 -1.082
N 2.856 2.853 1.292
C -0.265 -0.920 1.282
H 1.115 -1.772 -0.850
C 1.896 2.217 1.185
H -1.680 -2.131 -3.427
N -0.233 -2.006 -2.266
H -1.037 -0.568 1.970

Rotational constants (GHz): 2.451, 0.590, 0.560

**N#C[C@@H]1CC[C@@H](/C=N/O)CC1, C8H12N2O**

23
N#C[C@@H]1CC[C@@H](/C=N/O)CC1 C8H12N2O
H -1.902 -1.056 -0.729
C 0.226 -0.806 -0.972
H 0.941 1.599 0.237
H -1.363 2.389 0.683
N 2.268 -1.718 1.646
C 1.981 -0.825 0.786
H 0.456 1.160 1.866
C -1.484 1.033 -0.996
H -0.834 1.651 -1.622
C -2.866 1.388 -1.324
C 0.554 -0.503 0.493
C 0.258 0.965 0.812
H -1.869 0.760 1.099
H 0.401 -1.862 -1.177
N -3.965 1.653 -1.567
H 3.740 -2.549 2.428
O 3.658 -1.862 1.764
C -1.181 1.335 0.475
H 0.907 -0.239 -1.616
H -0.066 -1.137 1.132
H 2.773 -0.294 0.259
H -1.419 -0.639 -2.365
C -1.213 -0.442 -1.313

Rotational constants (GHz): 3.993, 0.445, 0.417